Conformers (computed, isolated molecules, atoms numbered as in the SMILES, hydrogens last, ±0.4 kJ/mol):

CC(=O)OCOc1cccc(OC(C)=O)c1:

| conformer | shape | energy above the lowest (kJ/mol) |
| --- | --- | --- |
| 1 | C1-C2-O4-C5 -175°; C2-O4-C5-O6 82°; O4-C5-O6-C7 73°; C5-O6-C7-C8 170°; C10-C11-O12-C13 77° | 0.0 |
| 2 | C1-C2-O4-C5 -176°; C2-O4-C5-O6 81°; O4-C5-O6-C7 74°; C5-O6-C7-C8 169°; C10-C11-O12-C13 -84° | 0.4 |
| 3 | C1-C2-O4-C5 176°; C2-O4-C5-O6 -82°; O4-C5-O6-C7 -74°; C5-O6-C7-C8 10°; C10-C11-O12-C13 -68° | 0.4 |
| 4 | C1-C2-O4-C5 -175°; C2-O4-C5-O6 83°; O4-C5-O6-C7 76°; C5-O6-C7-C8 -14°; C10-C11-O12-C13 99° | 0.8 |
| 5 | C1-C2-O4-C5 178°; C2-O4-C5-O6 -170°; O4-C5-O6-C7 -79°; C5-O6-C7-C8 -167°; C10-C11-O12-C13 125° | 3.3 |

COC(=O)[C@@H]1CCC[C@H](C=O)C1:

| conformer | shape | energy above the lowest (kJ/mol) |
| --- | --- | --- |
| 1 | C1-O2-C3-O4 0°; O2-C3-C5-C6 -68°; C8-C9-C10-O11 0°; C3 on C5 equatorial; C10 on C9 equatorial | 0.0 |
| 2 | C1-O2-C3-O4 1°; O2-C3-C5-C6 -164°; C8-C9-C10-O11 -124°; C3 on C5 equatorial; C10 on C9 equatorial | 0.0 |
| 3 | C1-O2-C3-O4 1°; O2-C3-C5-C6 -164°; C8-C9-C10-O11 1°; C3 on C5 equatorial; C10 on C9 equatorial | 0.9 |
| 4 | C1-O2-C3-O4 -1°; O2-C3-C5-C6 -71°; C8-C9-C10-O11 117°; C3 on C5 equatorial; C10 on C9 equatorial | 1.6 |
| 5 | C1-O2-C3-O4 0°; O2-C3-C5-C6 56°; C8-C9-C10-O11 0°; C3 on C5 equatorial; C10 on C9 equatorial | 3.1 |

NC/C(Cc1cccs1)=N/O:

| conformer | shape | energy above the lowest (kJ/mol) |
| --- | --- | --- |
| 1 | H12-N1-C2-C3 73°; N1-C2-C3-C4 62°; C2-C3-C4-C5 85°; C3-C4-C5-C6 -108°; C3-N10-O11-H21 180° | 0.0 |
| 2 | H12-N1-C2-C3 74°; N1-C2-C3-C4 63°; C2-C3-C4-C5 86°; C3-C4-C5-C6 66°; C3-N10-O11-H21 -177° | 1.4 |
| 3 | H12-N1-C2-C3 -58°; N1-C2-C3-C4 175°; C2-C3-C4-C5 -88°; C3-C4-C5-C6 110°; C3-N10-O11-H21 -179° | 1.8 |
| 4 | H12-N1-C2-C3 -62°; N1-C2-C3-C4 174°; C2-C3-C4-C5 -86°; C3-C4-C5-C6 -63°; C3-N10-O11-H21 177° | 3.4 |

NC/C(Cc1cccs1)=N\O:

| conformer | shape | energy above the lowest (kJ/mol) |
| --- | --- | --- |
| 1 | H12-N1-C2-C3 59°; N1-C2-C3-C4 -104°; C2-C3-C4-C5 59°; C3-C4-C5-C6 -107°; C3-N10-O11-H21 178° | 0.0 |
| 2 | H12-N1-C2-C3 168°; N1-C2-C3-C4 11°; C2-C3-C4-C5 66°; C3-C4-C5-C6 -127°; C3-N10-O11-H21 179° | 1.5 |
| 3 | H12-N1-C2-C3 57°; N1-C2-C3-C4 108°; C2-C3-C4-C5 62°; C3-C4-C5-C6 -118°; C3-N10-O11-H21 -178° | 3.7 |
| 4 | H12-N1-C2-C3 -61°; N1-C2-C3-C4 108°; C2-C3-C4-C5 65°; C3-C4-C5-C6 46°; C3-N10-O11-H21 -178° | 4.8 |